Calculated positions (Å), relaxed molecules. Atoms in the order of the SMILES, hydrogens last

atom x y z
C1 1.957 2.229 0.255
C2 0.968 1.426 -0.523
O3 -0.118 1.794 -0.893
O4 1.438 0.180 -0.753
C5 0.536 -0.709 -1.350
C6 0.630 -2.109 -0.862
C7 -0.611 -1.299 -0.573
S8 -0.981 -0.931 1.107
C9 -2.242 0.294 0.986
O10 -1.564 -2.109 1.678
O11 0.174 -0.341 1.720
H12 1.978 1.831 1.269
H13 1.654 3.269 0.268
H14 2.952 2.121 -0.171
H15 0.339 -0.504 -2.392
H16 0.548 -2.929 -1.555
H17 1.299 -2.250 -0.025
H18 -1.505 -1.530 -1.132
H19 -2.498 0.551 2.012
H20 -3.103 -0.141 0.484
H21 -1.854 1.154 0.448

Bonds of each atom but hydrogen, with their lengths:
C1: C2 1.493, H12 1.090, H13 1.083, H14 1.088
C2: C1 1.493, O3 1.205, O4 1.351
O3: C2 1.205
O4: C2 1.351, C5 1.400
C5: O4 1.400, C6 1.486, C7 1.506, H15 1.080
C6: C5 1.486, C7 1.510, H16 1.077, H17 1.081
C7: C5 1.506, C6 1.510, S8 1.759, H18 1.079
S8: C7 1.759, C9 1.762, O10 1.433, O11 1.435
C9: S8 1.762, H19 1.088, H20 1.087, H21 1.086
O10: S8 1.433
O11: S8 1.435

Double bonds: C2=O3, S8=O10, S8=O11

SMILES: CC(=O)O[C@H]1C[C@H]1S(C)(=O)=O

atom x y z
O1 -1.002 2.988 -1.514
N2 -0.772 2.384 -0.497
C3 -0.554 0.919 -0.722
C4 -1.849 0.241 -0.264
C5 -1.761 -1.268 -0.336
O6 -1.451 -1.617 -1.678
C7 0.638 0.484 0.077
C8 1.635 -0.292 -0.503
C9 2.705 -0.709 0.279
N10 2.846 -0.403 1.571
C11 1.889 0.353 2.116
C12 0.776 0.814 1.423
H13 -0.400 0.752 -1.788
H14 -2.665 0.588 -0.899
H15 -2.070 0.538 0.763
H16 -0.987 -1.631 0.345
H17 -2.717 -1.698 -0.032
H18 -1.380 -2.571 -1.735
H19 1.573 -0.576 -1.544
H20 3.489 -1.320 -0.151
H21 2.018 0.600 3.162
H22 0.040 1.425 1.925

Bonds of each atom but hydrogen, with their lengths:
O1: N2 1.205
N2: O1 1.205, C3 1.498
C3: N2 1.498, C4 1.532, C7 1.499, H13 1.090
C4: C3 1.532, C5 1.513, H14 1.091, H15 1.092
C5: C4 1.513, O6 1.421, H16 1.093, H17 1.091
O6: C5 1.421, H18 0.958
C7: C3 1.499, C8 1.390, C12 1.393
C8: C7 1.390, C9 1.389, H19 1.081
C9: C8 1.389, N10 1.335, H20 1.083
N10: C9 1.335, C11 1.336
C11: N10 1.336, C12 1.390, H21 1.082
C12: C7 1.393, C11 1.390, H22 1.080

Double bond: O1=N2
Aromatic bonds: C7:C8, C7:C12, C8:C9, C9:N10, N10:C11, C11:C12

SMILES: O=N[C@H](CCO)c1ccncc1

atom x y z
N1 0.312 -2.302 -1.198
C2 1.632 -2.088 -0.903
O3 2.528 -2.455 -1.638
C4 1.929 -1.370 0.366
C5 1.273 -0.313 0.880
C6 0.136 0.384 0.298
C7 -0.531 1.362 0.937
B8 -1.753 2.124 0.339
O9 -2.470 2.924 1.172
O10 -2.151 2.034 -0.965
H11 -0.361 -2.276 -0.454
H12 0.136 -2.937 -1.957
H13 2.817 -1.734 0.863
H14 1.642 0.100 1.812
H15 -0.157 0.081 -0.702
H16 -0.208 1.616 1.942
H17 -3.196 3.355 0.716
H18 -1.577 1.495 -1.509

Bonds of each atom but hydrogen, with their lengths:
N1: C2 1.369, H11 1.004, H12 1.005
C2: N1 1.369, O3 1.216, C4 1.488
O3: C2 1.216
C4: C2 1.488, C5 1.346, H13 1.081
C5: C4 1.346, C6 1.455, H14 1.084
C6: C5 1.455, C7 1.345, H15 1.085
C7: C6 1.345, B8 1.559, H16 1.086
B8: C7 1.559, O9 1.359, O10 1.366
O9: B8 1.359, H17 0.960
O10: B8 1.366, H18 0.957

Double bonds: C2=O3, C4=C5, C6=C7

SMILES: NC(=O)/C=C\C=C\B(O)O

atom x y z
O1 0.723 2.271 -0.532
C2 1.241 1.029 -0.708
C3 0.711 -0.080 -0.201
O4 -0.423 0.039 0.587
C5 -1.244 -1.069 0.564
F6 -0.664 -2.106 1.259
H7 -0.063 2.182 0.017
H8 2.148 1.012 -1.289
H9 1.148 -1.058 -0.311
H10 -2.166 -0.798 1.068
H11 -1.412 -1.422 -0.454

Bonds of each atom but hydrogen, with their lengths:
O1: C2 1.357, H7 0.963
C2: O1 1.357, C3 1.330, H8 1.077
C3: C2 1.330, O4 1.386, H9 1.077
O4: C3 1.386, C5 1.379
C5: O4 1.379, F6 1.377, H10 1.085, H11 1.090
F6: C5 1.377

Double bond: C2=C3

SMILES: O/C=C\OCF